**Conformers, computed (gas phase, atoms numbered as in the SMILES, hydrogens last, machine-learned potential, ±0.1 kcal/mol)**

**O=Cc1c(Br)c(C(=O)O)cc2nc[nH]c12**

conformer: shape, relative energy (kcal/mol)
- 1: O1-C2-C3-C4 179°; C4-C6-C7-O8 -31°; C6-C7-O9-H17 177°; hydrogen bond N14-H···O1 2.18 Å, 0.00
- 2: O1-C2-C3-C4 180°; C4-C6-C7-O8 139°; C6-C7-O9-H17 -179°; hydrogen bond N14-H···O1 2.18 Å, 0.79
- 3: O1-C2-C3-C4 180°; C4-C6-C7-O8 -52°; C6-C7-O9-H17 -8°; hydrogen bond N14-H···O1 2.19 Å, 4.75

**O=Cc1c(C(=O)O)ccnc1[C@](O)(c1cc(F)ncn1)C(F)(F)F**

- 1: O1-C2-C3-C4 -102°; C3-C4-C5-O6 -3°; C4-C5-O7-H26 180°; N10-C11-C12-O13 -146°; C11-C12-O13-H29 -138°; hydrogen bond O13-H···N20 1.93 Å, 0.00
- 2: O1-C2-C3-C4 -98°; C3-C4-C5-O6 172°; C4-C5-O7-H26 179°; N10-C11-C12-O13 -147°; C11-C12-O13-H29 -139°; hydrogen bond O13-H···N20 1.94 Å, 0.89
- 3: O1-C2-C3-C4 139°; C3-C4-C5-O6 -14°; C4-C5-O7-H26 178°; N10-C11-C12-O13 -112°; C11-C12-O13-H29 -63°; hydrogen bond O13-H···O1 1.81 Å, 2.26
- 4: O1-C2-C3-C4 -47°; C3-C4-C5-O6 -148°; C4-C5-O7-H26 -14°; N10-C11-C12-O13 161°; C11-C12-O13-H29 -119°; hydrogen bond O7-H···O1 1.68 Å; hydrogen bond O13-H···N20 1.83 Å, 2.31

**O=Cc1c([C@H](Br)c2ncns2)coc1OC(F)(F)F**

- 1: O1-C2-C3-C4 3°; C3-C4-C5-Br6 -171°; C4-C5-C7-N8 27°; O13-C14-O15-C16 -90°; C14-O15-C16-F17 176°, 0.00
- 2: O1-C2-C3-C4 1°; C3-C4-C5-Br6 -169°; C4-C5-C7-N8 -158°; O13-C14-O15-C16 -92°; C14-O15-C16-F17 -63°, 0.09
- 3: O1-C2-C3-C4 -2°; C3-C4-C5-Br6 -74°; C4-C5-C7-N8 -57°; O13-C14-O15-C16 -92°; C14-O15-C16-F17 177°, 0.21
- 4: O1-C2-C3-C4 -3°; C3-C4-C5-Br6 -76°; C4-C5-C7-N8 -67°; O13-C14-O15-C16 88°; C14-O15-C16-F17 -179°, 0.22

**O=Cc1c(CBr)nnc2c1N(B(O)O)CS2**

- 1: O1-C2-C3-C4 28°; C3-C4-C5-Br6 77°; C10-N11-B12-O13 171°; N11-B12-O13-H20 -177°; N11-B12-O14-H21 -176°, 0.00
- 2: O1-C2-C3-C4 -174°; C3-C4-C5-Br6 -65°; C10-N11-B12-O13 -157°; N11-B12-O13-H20 -170°; N11-B12-O14-H21 -167°, 0.09
- 3: O1-C2-C3-C4 14°; C3-C4-C5-Br6 -79°; C10-N11-B12-O13 168°; N11-B12-O13-H20 -177°; N11-B12-O14-H21 -179°, 0.61